Calculated tautomeric equilibria (gas phase, 298.15 K, ±0.4 kcal/mol):

| tautomer A | tautomer B | ΔH (A to B) (kcal/mol) | ΔG (A to B) (kcal/mol) |
| --- | --- | --- | --- |
| C#Cc1nc(=N)cc[nH]1 | C#Cc1nccc(N)n1 | -16.8 | -16.6 |
| C#Cc1nccc(=N)[nH]1 | C#Cc1nccc(N)n1 | -14.6 | -14.6 |
| CC(C)C=CC=[N+]([O-])O | CC(C)C=CC[N+](=O)[O-] | -6.4 | -6.5 |
| O=c1[nH]ccs1 | Oc1nccs1 | 7.7 | 7.9 |
| CC(C=O)C(=N)O | CC(C=O)C(N)=O | -13.8 | -13.9 |
| CC(=CO)C(=N)O | CC(C=O)C(N)=O | -11.5 | -12.7 |
| CC(=CO)C(N)=O | CC(C=O)C(N)=O | 2.8 | 2.2 |
| CC(C=O)=C(N)O | CC(C=O)C(N)=O | -2.4 | -3.4 |
| CC(O)=NC1CC1N | CC(=O)NC1CC1N | -12.9 | -14.5 |
| C=C(O)NC1CC1N | CC(=O)NC1CC1N | -22.8 | -25.0 |
| C#CCSC=C(N)O | C#CCSCC(N)=O | -19.6 | -19.6 |
| C#CCSCC(=N)O | C#CCSCC(N)=O | -11.5 | -12.0 |